## Calculated bonds broken and formed (isolated molecules, 298.15 K, bond dissociation enthalpies in kJ/mol, ±2 kJ/mol)

CC(=O)OCCC(C)C(F)(F)F + CCl → CCCC(C)C(F)(F)F + CC(=O)OCl; broken C-O in CC(=O)OCCC(C)C(F)(F)F 372.2, C-Cl in CCl 349.7; formed C-C in CCCC(C)C(F)(F)F 373.3, O-Cl in CC(=O)OCl 196.7; ΔH 721.9 - 570.0 = 151.9 kJ/mol

O=P(O)(O)Oc1cccc(CO)c1 + S → OCS + O=P(O)(O)Oc1ccccc1; broken C-C in O=P(O)(O)Oc1cccc(CO)c1 415.8, S-H in S 380.5; formed C-S in OCS 304.6, C-H in O=P(O)(O)Oc1ccccc1 472.3; ΔH 796.3 - 776.9 = 19.4 kJ/mol

COC(O)C=CC=O + N → CON + O=CC=CCO; broken O-C in COC(O)C=CC=O 258.2, N-H in N 448.6; formed O-N in CON 231.3, C-H in O=CC=CCO 283.3; ΔH 706.8 - 514.6 = 192.2 kJ/mol

COc1ncccc1OC(C)=O + CCl → COC + CC(=O)Oc1cccnc1Cl; broken O-C in COc1ncccc1OC(C)=O 437.8, C-Cl in CCl 349.7; formed O-C in COC 349.5, C-Cl in CC(=O)Oc1cccnc1Cl 388.9; ΔH 787.5 - 738.4 = 49.1 kJ/mol